Heats of reaction, computed (gas phase, 298.15 K, ±0.7 kcal/mol):

reaction	heat of reaction (kcal/mol)	Gibbs energy of reaction (kcal/mol)	log10 K
COCOC(=O)C(O)Cc1ccccc1 + ClCl = COCOC(=O)C(O)Cc1cccc(Cl)c1 + Cl	-30.2	-29.4	21.5
COCOC(=O)C(O)Cc1ccccc1 = COCOC(=O)C(=O)Cc1ccccc1 + [H][H]	22.1	12.8	-9.4
COCOC(=O)C(O)Cc1ccccc1 + ClCl = COCOC(=O)C(O)C(Cl)c1ccccc1 + Cl	-28.0	-27.5	20.2
COCOC(=O)C(O)Cc1ccccc1 + ClCl = COCOC(=O)C(O)Cc1ccccc1Cl + Cl	-30.2	-29.1	21.4
COCOC(=O)C(O)F + C = CC(O)F + COCOC=O	3.5	1.2	-0.9
COCOC(=O)C(O)F + ClCl = COCOC(=O)C(O)(F)Cl + Cl	-28.5	-27.6	20.2
COCOC(=O)C(O)F + O = COCO + O=C(O)C(O)F	2.0	0.6	-0.5
COCOC(=O)C(O)F + ClCl = COC(Cl)OC(=O)C(O)F + Cl	-28.5	-27.9	20.4
COCOC(=O)C(O)N(C)C + O = CN(C)C(O)C(=O)O + COCO	-0.4	-1.2	0.9
COCOC(=O)C(O)N(C)C + C = CC(O)N(C)C + COCOC=O	7.9	5.8	-4.3
COCOC(=O)C(O)N(C)C + C = CN(C)CO + COCOC(C)=O	4.3	1.0	-0.7
COCOC(=O)C(O)N(C)C + ClCl = COCOC(=O)C(O)N(C)CCl + Cl	-33.6	-32.5	23.8
COCOC(=O)C(O)O + O = COCO + O=C(O)C(O)O	2.1	0.7	-0.5
COCOC(=O)C(O)O + C = COCOC(C)=O + OCO	2.8	0.3	-0.2
COCOC(=O)C(O)O + ClCl = COC(Cl)OC(=O)C(O)O + Cl	-30.0	-29.5	21.6
COCOC(=O)C(O)O + C = CC(O)O + COCOC=O	4.4	2.4	-1.7